Electron affinities of radicals, computed (gas phase, 298.15 K, ±0.5 kcal/mol)

| radical | anion | electron affinity (kcal/mol) |
| --- | --- | --- |
| CC(=O)c1cocc1C[NH] | CC(=O)c1cocc1C[NH-] | 30.7 |
| C=Cc1ccc([NH])cc1 | C=Cc1ccc([NH-])cc1 | 42.3 |
| N[C](C(=O)O)C(F)(F)F | N[C-](C(=O)O)C(F)(F)F | 44.9 |
| CCC(O)([CH]S(C)=O)OC | CCC(O)([CH-]S(C)=O)OC | 47.8 |
| C[SiH2]C[S] | C[SiH2]C[S-] | 49.1 |
| O=C[CH]NC(=O)NCS | O=C[CH-]NC(=O)NCS | 50.7 |
| [CH2]S(=O)CC(O)(CC)OC | [CH2-]S(=O)CC(O)(CC)OC | 50.8 |
| [CH2]C(=O)c1cocc1CN | [CH2-]C(=O)c1cocc1CN | 51.1 |
| [CH2]C(=O)Oc1ccc(C(N)=O)nc1 | [CH2-]C(=O)Oc1ccc(C(N)=O)nc1 | 59.6 |
| O=CCNC(=O)NC[S] | O=CCNC(=O)NC[S-] | 61.1 |
| O=CCNC(=O)[N]CS | O=CCNC(=O)[N-]CS | 67.0 |
| CC(=O)Oc1ccc(C([NH])=O)nc1 | CC(=O)Oc1ccc(C([NH-])=O)nc1 | 70.0 |
| CCC([O])(CS(C)=O)OC | CCC([O-])(CS(C)=O)OC | 72.2 |
| O=CC[N]C(=O)NCS | O=CC[N-]C(=O)NCS | 73.2 |
| NC(C([O])=O)C(F)(F)F | NC(C(=O)[O-])C(F)(F)F | 94.1 |